# Calculated geometry (isolated molecules, Å, at the energy minimum)

## COCc1cc(OC(F)(F)F)on1, C6H6F3NO3

Rotational constants (GHz): 1.740, 0.403, 0.369

19
COCc1cc(OC(F)(F)F)on1 C6H6F3NO3
C 0.056 -0.954 -0.410
O 1.308 -1.640 1.528
C 0.575 -2.091 0.414
C -2.267 2.610 -0.511
C 2.540 -1.053 1.154
C -0.724 0.151 0.032
C -0.884 0.852 -1.113
F -2.762 3.697 -1.055
H 3.046 -0.772 2.072
H -0.259 -2.667 0.812
H 1.178 -2.738 -0.229
H -1.078 0.371 1.020
O -1.500 2.005 -1.460
H 2.391 -0.164 0.536
H 3.156 -1.767 0.600
N 0.332 -0.894 -1.687
O -0.289 0.278 -2.151
F -3.262 1.831 -0.110
F -1.557 2.946 0.559

## CCOCc1cc(CC)cc(NC(=O)C#Cc2nnsn2)n1, C14H15N5O2S

Rotational constants (GHz): 0.471, 0.075, 0.065

37
CCOCc1cc(CC)cc(NC(=O)C#Cc2nnsn2)n1 C14H15N5O2S
H -2.343 -3.395 0.536
C -4.789 0.681 -3.656
C -1.261 -3.311 0.642
N 1.746 0.588 1.320
H -4.465 -0.213 -4.185
N 5.537 4.057 2.670
H -5.329 1.321 -4.352
O 2.694 -1.055 2.616
H -2.916 1.727 -3.888
C 0.275 -1.368 1.046
H -2.432 -1.425 -0.990
H -2.104 2.065 -1.059
C 2.676 0.075 2.172
H -0.827 -3.987 -1.371
H -1.008 -3.601 1.662
C -0.849 -1.885 0.412
N -0.028 0.733 -0.088
H 0.856 -1.951 1.742
N 6.538 4.754 3.091
C -1.805 1.172 -1.621
C 3.703 1.053 2.522
H -5.467 0.385 -2.858
C 5.582 2.774 3.168
S 7.483 3.809 4.074
N 6.594 2.469 3.964
H 1.862 1.542 1.014
C -1.551 -1.072 -0.475
H -1.096 1.496 -2.393
H -0.876 -5.284 -0.174
C 0.637 -0.055 0.753
C -3.599 1.415 -3.090
C -0.572 -4.253 -0.346
O -2.923 0.549 -2.199
C -1.106 0.224 -0.689
H -3.917 2.317 -2.554
C 4.568 1.840 2.823
H 0.510 -4.193 -0.242